Computed isomers (isolated molecules, 298.15 K):

**C8H20N2OSi (±2 kJ/mol)**

{"isomer": "CCCNC(=O)[C@H](N)[Si](C)(C)C", "delta_h_relative_to_the_lowest_isomer_listed_kj_per_mol": 0.0}
{"isomer": "CN(C)CN(C=O)C[Si](C)(C)C", "delta_h_relative_to_the_lowest_isomer_listed_kj_per_mol": 92.5}
{"isomer": "CN(C)COC(=N)C[Si](C)(C)C", "delta_h_relative_to_the_lowest_isomer_listed_kj_per_mol": 97.8}
{"isomer": "CN(C)CC(=N)OC[Si](C)(C)C", "delta_h_relative_to_the_lowest_isomer_listed_kj_per_mol": 139.1}

**C11H13N (±0.9 kJ/mol)**

{"isomer": "C=C(C)[C@H]1C[C@H]1c1ccncc1", "delta_h_relative_to_the_lowest_isomer_listed_kj_per_mol": 0.0}
{"isomer": "C=C(C)[C@H]1C[C@@H]1c1ccncc1", "delta_h_relative_to_the_lowest_isomer_listed_kj_per_mol": 3.6}

**C8H10O2S (±0.9 kJ/mol)**

{"isomer": "C#C[C@H](C=C)O/C=C/[S@@](C)=O", "delta_h_relative_to_the_lowest_isomer_listed_kj_per_mol": 0.0}
{"isomer": "C#C[C@H](C=C)O/C=C/[S@](C)=O", "delta_h_relative_to_the_lowest_isomer_listed_kj_per_mol": 2.4}
{"isomer": "C#C[C@H](C=C)O/C=C\\[S@@](C)=O", "delta_h_relative_to_the_lowest_isomer_listed_kj_per_mol": 10.4}
{"isomer": "C#C[C@H](C=C)O/C=C\\[S@](C)=O", "delta_h_relative_to_the_lowest_isomer_listed_kj_per_mol": 11.7}